## Geometry of CO[C@]1(O[C@@H](NC(F)(F)F)c2ccc(C)cc2)NCC[C@@H]1Br, C14H18BrF3N2O2 (computed, gas phase, Å, at the energy minimum)

Rotational constants (GHz): 0.320, 0.151, 0.112

40
CO[C@]1(O[C@@H](NC(F)(F)F)c2ccc(C)cc2)NCC[C@@H]1Br
C -3.180 -1.518 0.807
H -1.040 0.916 -3.664
C 0.074 -1.762 -1.126
C -0.175 0.901 4.061
F -3.355 -1.792 -0.483
C 1.790 2.141 0.333
C -0.648 -0.660 -0.689
H 2.101 0.326 -0.836
F -2.659 -2.638 1.356
H 1.287 -0.501 -5.072
H -2.574 -0.012 1.934
C 0.394 -1.901 -2.473
H -0.408 -0.696 -5.499
C -1.050 0.303 -1.612
H 0.255 1.877 4.288
H -0.237 0.316 4.973
H 2.531 2.913 0.144
Br 2.758 2.468 2.997
N 1.717 -0.114 1.196
C -0.966 -0.481 0.771
H -0.522 -1.291 1.352
C -0.721 0.164 -2.953
C 0.008 -0.939 -3.403
H -1.627 1.154 -1.274
H 2.395 -0.452 1.864
O 0.661 0.167 3.178
O -0.475 0.765 1.251
H 3.429 0.694 0.270
H 0.533 2.906 1.979
H 0.952 -2.767 -2.803
H 0.397 -2.505 -0.409
C 0.384 -1.072 -4.852
C 1.284 2.154 1.764
H 0.940 2.300 -0.329
C 0.778 0.705 1.910
C 2.347 0.714 0.151
H 0.575 -2.111 -5.113
H -1.173 1.032 3.642
N -2.407 -0.366 1.002
F -4.377 -1.337 1.366